## Vibrations, computed (gas phase, harmonic)

### N#C/C(=C\C=N/O)ONc1nnn[nH]1, C5H5N7O2

Vibrational wavenumbers, cm⁻¹: 29, 55, 65, 71, 122, 140, 153, 218, 236, 296, 335, 366, 405, 435, 503, 564, 625, 639, 650, 689, 722, 738, 813, 818, 866, 903, 919, 949, 1000, 1029, 1077, 1088, 1124, 1169, 1193, 1263, 1320, 1344, 1383, 1402, 1405, 1535, 1596, 1653, 1682, 2274, 3192, 3232, 3518, 3602, 3842
Zero-point energy: 79.0 kcal/mol
Entropy at 298.15 K (vibrations below 60 cm^-1 counted as 60): 475.4 J/(mol K)
Rotational constants (GHz): 2.182, 0.290, 0.264

### N#C/C(=C\c1[nH]ccc1C#N)[C@H]1CCCN1, C12H12N4

Vibrational wavenumbers, cm⁻¹: 32, 45, 50, 83, 93, 138, 144, 159, 176, 211, 253, 304, 345, 385, 431, 497, 526, 550, 580, 588, 605, 654, 673, 705, 722, 750, 760, 789, 821, 878, 879, 915, 919, 922, 938, 950, 972, 1055, 1064, 1102, 1110, 1144, 1185, 1206, 1216, 1229, 1260, 1284, 1308, 1326, 1340, 1360, 1362, 1382, 1395, 1443, 1454, 1486, 1492, 1505, 1517, 1537, 1583, 1677, 2258, 2278, 2988, 3043, 3050, 3055, 3086, 3119, 3126, 3166, 3268, 3285, 3583, 3607
Zero-point energy: 140.6 kcal/mol
Entropy at 298.15 K (vibrations below 60 cm^-1 counted as 60): 508.3 J/(mol K)
Rotational constants (GHz): 1.035, 0.286, 0.238

### N#C/C(=C/c1c(Cl)nnn1C(=O)C[C@H](O)c1ccccc1)[N+](=O)[O-], C14H10ClN5O4

Vibrational wavenumbers, cm⁻¹: 18, 24, 39, 48, 56, 75, 77, 94, 121, 136, 139, 159, 178, 200, 220, 244, 276, 305, 321, 333, 359, 399, 411, 426, 464, 470, 480, 506, 538, 543, 547, 557, 605, 625, 636, 674, 692, 714, 715, 741, 761, 774, 820, 842, 868, 879, 902, 911, 942, 981, 996, 1013, 1017, 1024, 1049, 1085, 1104, 1137, 1150, 1174, 1194, 1200, 1212, 1226, 1238, 1264, 1298, 1308, 1322, 1335, 1341, 1354, 1368, 1382, 1451, 1455, 1466, 1483, 1530, 1572, 1609, 1630, 1650, 1703, 1807, 2287, 3071, 3078, 3140, 3167, 3181, 3185, 3194, 3205, 3211, 3741
Zero-point energy: 147.9 kcal/mol
Entropy at 298.15 K (vibrations below 60 cm^-1 counted as 60): 634.0 J/(mol K)
Rotational constants (GHz): 0.355, 0.187, 0.166

### N#C/C(=C/c1ccc(Br)cc1)c1cnccn1, C13H8BrN3

Vibrational wavenumbers, cm⁻¹: 26, 35, 45, 76, 96, 126, 152, 185, 221, 273, 289, 325, 398, 412, 415, 434, 463, 488, 525, 616, 627, 643, 659, 678, 725, 781, 793, 838, 846, 860, 872, 920, 964, 972, 988, 996, 1031, 1033, 1053, 1092, 1099, 1128, 1185, 1200, 1202, 1238, 1251, 1306, 1319, 1333, 1391, 1428, 1444, 1504, 1525, 1576, 1605, 1617, 1636, 1663, 2274, 3166, 3183, 3183, 3184, 3193, 3200, 3214, 3215
Zero-point energy: 112.1 kcal/mol
Entropy at 298.15 K (vibrations below 60 cm^-1 counted as 60): 512.4 J/(mol K)
Rotational constants (GHz): 0.730, 0.169, 0.144

### N#C/C(=C/c1cnc2c(ccc3cnnnc32)n1)c1nnon1, C13H5N9O

Vibrational wavenumbers, cm⁻¹: 16, 31, 40, 70, 92, 103, 108, 148, 174, 201, 216, 224, 322, 334, 366, 375, 413, 447, 459, 470, 485, 526, 551, 563, 571, 610, 648, 656, 665, 669, 689, 730, 745, 774, 778, 830, 840, 860, 873, 915, 939, 947, 952, 960, 997, 1015, 1040, 1058, 1075, 1115, 1128, 1154, 1191, 1225, 1251, 1271, 1301, 1327, 1360, 1375, 1379, 1403, 1460, 1487, 1500, 1511, 1569, 1583, 1595, 1620, 1658, 1680, 2278, 3170, 3173, 3186, 3191, 3211
Zero-point energy: 111.4 kcal/mol
Entropy at 298.15 K (vibrations below 60 cm^-1 counted as 60): 555.6 J/(mol K)
Rotational constants (GHz): 0.668, 0.142, 0.122

### N#C/C(=N/O)C1(Sc2ncon2)CCCCC1, C10H12N4O2S

Vibrational wavenumbers, cm⁻¹: 32, 53, 64, 102, 110, 139, 164, 175, 206, 240, 252, 262, 269, 338, 348, 383, 395, 432, 462, 491, 500, 532, 549, 565, 606, 614, 662, 718, 795, 802, 859, 896, 903, 914, 922, 934, 950, 972, 982, 1024, 1050, 1060, 1087, 1118, 1156, 1158, 1168, 1211, 1248, 1260, 1293, 1312, 1315, 1320, 1359, 1378, 1394, 1395, 1399, 1402, 1462, 1486, 1491, 1493, 1499, 1511, 1576, 1648, 2283, 3022, 3028, 3032, 3038, 3045, 3083, 3086, 3093, 3112, 3129, 3276, 3820
Zero-point energy: 140.0 kcal/mol
Entropy at 298.15 K (vibrations below 60 cm^-1 counted as 60): 521.8 J/(mol K)
Rotational constants (GHz): 0.577, 0.376, 0.332